Relaxed molecules: computed positions (bohr); atoms in no particular order

atom x y z
C1 -0.115 6.262 -5.306
H2 2.752 3.973 0.237
C3 -5.002 1.783 2.561
H4 -2.319 5.662 -2.084
C5 1.408 2.451 -0.051
H6 3.873 -7.820 0.739
H7 -4.079 2.080 0.772
H8 5.901 -5.203 0.554
C9 0.827 -3.809 1.981
H10 2.220 -3.739 3.501
H11 -0.432 -5.393 2.406
O12 1.373 -3.499 -2.481
C13 4.335 -6.158 -0.386
H14 4.902 -6.709 -2.278
H15 1.990 1.195 3.644
C16 0.208 2.378 -2.621
O17 -2.176 -1.428 4.187
H18 1.623 1.830 -4.020
C19 -0.708 -1.384 1.916
H20 -5.139 -0.062 6.095
H21 -1.967 -1.427 0.286
H22 -0.941 8.082 -5.729
H23 1.337 5.569 -6.565
C24 -4.184 0.159 4.304
C25 2.114 -4.387 -0.505
H26 -6.675 2.870 2.976
H27 -1.256 0.931 -2.694
C28 -0.862 4.910 -3.319
C29 0.987 0.886 1.882

Bonds of each atom but hydrogen, with their lengths:
C1: H22 2.043, H23 2.043, C28 2.517
C3: H7 2.035, C24 2.519, H26 2.038
C5: H2 2.051, C16 2.837, C29 2.522
C9: H10 2.063, H11 2.068, C19 2.871, C25 2.858
O12: C25 2.290
C13: H6 2.059, H8 2.061, H14 2.051, C25 2.843
C16: C5 2.837, H18 2.064, H27 2.060, C28 2.836
O17: C19 2.705, C24 2.562
C19: C9 2.871, O17 2.705, H21 2.060, C29 2.833
C24: C3 2.519, O17 2.562, H20 2.042
C25: C9 2.858, O12 2.290, C13 2.843
C28: C1 2.517, H4 2.053, C16 2.836
C29: C5 2.522, H15 2.051, C19 2.833

Double bonds: C1=C28, C3=C24, C5=C29, O12=C25

SMILES: C=CC/C=C\[C@@H](CC(C)=O)OC=C

Atoms in the order of the SMILES: C1, C28, C16, C5, C29, C19, C9, C25, C13, O12, O17, C24, C3

---

atom x y z
H1 -2.349 2.784 1.371
O2 2.694 -2.995 -1.670
O3 2.388 0.870 1.563
C4 -1.053 1.917 0.035
N5 0.565 -2.383 -1.105
H6 -1.828 1.864 -1.864
O7 -1.406 -3.188 -2.002
H8 -0.606 -1.519 2.556
C9 0.178 -0.460 0.985
O10 1.419 3.110 0.129

Bonds of each atom but hydrogen, with their lengths:
O2: N5 2.286
O3: C9 2.643, O10 2.831
C4: H1 2.053, H6 2.052, C9 2.840, O10 2.746
N5: O2 2.286, O7 2.310, C9 2.866
O7: N5 2.310
C9: O3 2.643, C4 2.840, N5 2.866, H8 2.050
O10: O3 2.831, C4 2.746

Double bond: N5=O7

SMILES: O=[N+]([O-])[C@@H]1COO1

Atoms in the order of the SMILES: O7, N5, O2, C9, C4, O10, O3

---

atom x y z
C1 1.032 -0.098 -1.344
H2 -1.982 2.313 1.171
H3 2.834 -0.953 -1.854
H4 0.181 0.674 -3.054
O5 -3.082 -1.009 0.240
O6 -0.567 3.463 1.064
H7 2.958 3.357 -0.238
H8 -0.858 -3.678 -1.582
C9 -0.662 -2.122 -0.243
H10 0.153 -2.843 1.507
H11 -4.090 -2.182 1.181
F12 2.552 1.011 2.675
C13 1.530 2.063 0.475

Bonds of each atom but hydrogen, with their lengths:
C1: H3 2.059, H4 2.060, C9 2.860, C13 2.868
O5: C9 2.707, H11 1.810
O6: H2 1.827, C13 2.589
C9: C1 2.860, O5 2.707, H8 2.062, H10 2.061
F12: C13 2.644
C13: C1 2.868, O6 2.589, H7 2.055, F12 2.644

SMILES: OCC[C@@H](O)F

Atoms in the order of the SMILES: O5, C9, C1, C13, O6, F12

---

atom x y z
O1 1.250 7.092 0.705
C2 0.300 1.090 -2.050
C3 -0.212 4.090 4.206
C4 -1.164 -1.407 1.469
H5 0.599 2.918 -2.911
C6 -1.577 3.300 1.680
C7 -0.458 -3.604 0.231
N8 1.386 -5.721 -3.471
C9 0.625 -3.400 -2.149
H10 1.880 -1.029 -5.164
H11 -1.376 4.911 5.669
C12 -0.799 0.949 0.341
H13 1.313 2.888 4.850
O14 1.034 -7.730 -2.390
C15 1.023 -1.094 -3.317
H16 -1.998 -1.515 3.331
C17 0.157 5.462 1.825
O18 2.321 -5.496 -5.569
H19 -0.724 -5.445 1.065
H20 -3.580 3.738 1.647

Bonds of each atom but hydrogen, with their lengths:
O1: C17 2.260
C2: H5 2.043, C12 2.635, C15 2.626
C3: C6 2.978, H11 2.042, H13 2.046, C17 2.773
C4: C7 2.619, C12 2.637, H16 2.043
C6: C3 2.978, C12 2.815, C17 2.775, H20 2.051
C7: C4 2.619, C9 2.623, H19 2.039
N8: C9 2.777, O14 2.308, O18 2.308
C9: C7 2.623, N8 2.777, C15 2.615
C12: C2 2.635, C4 2.637, C6 2.815
O14: N8 2.308
C15: C2 2.626, C9 2.615, H10 2.037
C17: O1 2.260, C3 2.773, C6 2.775
O18: N8 2.308

Double bonds: O1=C17, N8=O14
Aromatic bonds: C2:C12, C2:C15, C4:C7, C4:C12, C7:C9, C9:C15

SMILES: O=C1C[C@@H]1c1ccc([N+](=O)[O-])cc1

Atoms in the order of the SMILES: O1, C17, C3, C6, C12, C4, C7, C9, N8, O14, O18, C15, C2